Dissociation curves of O/N=C/CCl and hydrogen chloride (Cl), N···Cl (computed, gas phase, molecules kept rigid in the shapes that they have in contact, zero with the same shapes far apart, from a machine-learned potential, ±0.4 kJ/mol):

distance (Å): interaction energy (kJ/mol)
- 2.79: -9
- 2.99: -23
- 3.19: -26
- 3.39: -24
- 3.59: -20
- 3.89: -15
- 4.19: -10
- 4.69: -5
- 5.19: -3
- 6.19: -1
- 7.19: 0
- 9.19: 0